**Computed electron affinities of radicals (isolated molecules, 298.15 K, machine-learned potential, ±2 kJ/mol)**

radical: anion; electron affinity (kJ/mol)
CN(C)C1=C[C]1S(C)=O: CN(C)C1=C[C-]1S(C)=O; 81.3
[CH2]S(=O)C1C=C1N(C)C: [CH2-]S(=O)C1C=C1N(C)C; 148.8
[CH2]C(=O)OC1CN1CF: [CH2-]C(=O)OC1CN1CF; 192.2
[CH2]C(=O)ON=CCCO: [CH2-]C(=O)ON=CCCO; 205.6
COCCC(C)[S]: COCCC(C)[S-]; 209.5
CC(=O)ON=CCC[O]: CC(=O)ON=CCC[O-]; 240.3
[O]Cc1ccnc(F)n1: [O-]Cc1ccnc(F)n1; 255.1